# Reaction enthalpies from bond strengths, calculated (gas phase, 298.15 K, bond dissociation enthalpies in kcal/mol, ±0.5 kcal/mol)

Oc1csc(O)n1 + N (ammonia) -> Nc1nc(O)cs1 + O (water); broken C-O in Oc1csc(O)n1 113.7, N-H in N (ammonia) 107.2; formed C-N in Nc1nc(O)cs1 106.7, O-H in O (water) 118.6; ΔH 220.9 - 225.3 = -4.4 kcal/mol

Oc1csc(S)n1 + N (ammonia) -> NO (hydroxylamine) + Sc1nccs1; broken O-C in Oc1csc(S)n1 115.2, N-H in N (ammonia) 107.2; formed O-N in NO (hydroxylamine) 63.6, C-H in Sc1nccs1 114.6; ΔH 222.4 - 178.2 = 44.2 kcal/mol